**Reaction enthalpies from bond strengths, computed (gas phase, 298.15 K, bond dissociation enthalpies in kcal/mol, machine-learned potential, ±0.5 kcal/mol)**

O=CCOC(=O)C(O)[N+](=O)[O-] + O (water) → O=CO (formic acid) + COC(=O)C(O)[N+](=O)[O-]: ΔH -9.9 kcal/mol
  broken: C-C in O=CCOC(=O)C(O)[N+](=O)[O-] 81.5, O-H in O (water) 118.6
  formed: C-O in O=CO (formic acid) 109.2, C-H in COC(=O)C(O)[N+](=O)[O-] 100.8

CSC1C(=O)OCC1CO + ClCl (chlorine) → CSC1(Cl)C(=O)OCC1CO + Cl (hydrogen chloride): ΔH -27.0 kcal/mol
  broken: C-H in CSC1C(=O)OCC1CO 85.1, Cl-Cl in ClCl (chlorine) 57.8
  formed: C-Cl in CSC1(Cl)C(=O)OCC1CO 66.9, H-Cl in Cl (hydrogen chloride) 103.0

N#Cn1nnc(Cl)n1 + N (ammonia) → NCl + N#Cn1ncnn1: ΔH 24.3 kcal/mol
  broken: Cl-C in N#Cn1nnc(Cl)n1 101.2, N-H in N (ammonia) 107.2
  formed: Cl-N in NCl 61.3, C-H in N#Cn1ncnn1 122.8